Calculated enthalpies of homolysis (gas phase, 298.15 K, ±3 kJ/mol):

**COC(Cc1ccc(Cl)cc1)(NC(C)=O)OC**

bond,radicals formed,enthalpy of homolysis (kJ/mol)
C-O,[CH3] + COC([O])(Cc1ccc(Cl)cc1)NC(C)=O,364.5
C-O,C[O] + CO[C](Cc1ccc(Cl)cc1)NC(C)=O,373.7
C-C,CO[C](NC(C)=O)OC + [CH2]c1ccc(Cl)cc1,321.8
C-C,[CH2]C(NC(C)=O)(OC)OC + Clc1cc[c]cc1,447.5
C-Cl,COC(Cc1cc[c]cc1)(NC(C)=O)OC + [Cl],407.0
C-N,CO[C](Cc1ccc(Cl)cc1)OC + CC([NH])=O,408.8
C-N,COC([NH])(Cc1ccc(Cl)cc1)OC + C[C]=O,407.3
C-C,COC(Cc1ccc(Cl)cc1)(N[C]=O)OC + [CH3],369.5
C-H,[CH2]OC(Cc1ccc(Cl)cc1)(NC(C)=O)OC + [H],409.5
C-H,COC([CH]c1ccc(Cl)cc1)(NC(C)=O)OC + [H],392.5
C-H,COC(Cc1[c]cc(Cl)cc1)(NC(C)=O)OC + [H],469.2
C-H,COC(Cc1c[c]c(Cl)cc1)(NC(C)=O)OC + [H],477.8
N-H,COC(Cc1ccc(Cl)cc1)([N]C(C)=O)OC + [H],469.4
C-H,[CH2]C(=O)NC(Cc1ccc(Cl)cc1)(OC)OC + [H],422.9

**COC(Cc1ccc(N)cc1)(OC)C(F)(F)F**

bond,radicals formed,enthalpy of homolysis (kJ/mol)
C-O,[CH3] + COC([O])(Cc1ccc(N)cc1)C(F)(F)F,340.2
C-O,C[O] + CO[C](Cc1ccc(N)cc1)C(F)(F)F,361.2
C-C,CO[C](OC)C(F)(F)F + [CH2]c1ccc(N)cc1,311.2
C-C,[CH2]C(OC)(OC)C(F)(F)F + Nc1cc[c]cc1,434.5
C-N,COC(Cc1cc[c]cc1)(OC)C(F)(F)F + [NH2],435.8
C-C,CO[C](Cc1ccc(N)cc1)OC + F[C](F)F,382.1
C-F,COC(Cc1ccc(N)cc1)(OC)[C](F)F + [F],523.9
C-H,[CH2]OC(Cc1ccc(N)cc1)(OC)C(F)(F)F + [H],405.6
C-H,COC([CH]c1ccc(N)cc1)(OC)C(F)(F)F + [H],373.2
C-H,COC(Cc1[c]cc(N)cc1)(OC)C(F)(F)F + [H],472.7
C-H,COC(Cc1c[c]c(N)cc1)(OC)C(F)(F)F + [H],473.0
N-H,COC(Cc1ccc([NH])cc1)(OC)C(F)(F)F + [H],378.0